**Calculated bond lengths and angles of C[C@H](C=O)n1nnnc1C(=O)O (isolated molecules, atoms numbered as in the SMILES, hydrogens last)**

bond	length (Å)
C1-C2	1.520
C2-C3	1.521
C3=O4	1.201
C2-N5	1.453
N5:N6	1.342
N6:N7	1.294
N7:N8	1.351
N8:C9	1.314
C9-C10	1.481
C10=O11	1.200
C10-O12	1.330
C9:N5	1.339

angle	value (degrees)
C1-C2-C3	110.5
C1-C2-N5	111.8
C3-C2-N5	109.4
C2-C3-O4	124.0
C2-N5-N6	122.8
C2-N5-C9	129.4
N6-N5-C9	107.5
N5-N6-N7	107.1
N6-N7-N8	110.5
N7-N8-C9	105.7
N8-C9-C10	124.3
N8-C9-N5	109.2
C10-C9-N5	126.5
C9-C10-O11	123.0